Calculated reaction thermochemistry (gas phase, 298.15 K, machine-learned potential, ±0.7 kcal/mol):

reaction,heat of reaction (kcal/mol),ΔG (kcal/mol)
CC(OCOc1cnon1)C(F)(F)F + C ⇌ CC(C)OCOc1cnon1 + FC(F)F,5.9,3.9
CC(OCOc1cnon1)C(F)(F)F + ClCl ⇌ CC(Cl)(OCOc1cnon1)C(F)(F)F + Cl,-27.3,-25.8
CC(OCOc1cnon1)C(F)(F)F + C ⇌ CC + FC(F)(F)COCOc1cnon1,7.5,6.3
CC(OCOc1cnon1)C(F)(F)F + ClCl ⇌ FC(F)(F)C(CCl)OCOc1cnon1 + Cl,-25.3,-24.4
N#CCCc1ccc(Cl)cc1 + ClCl ⇌ N#CC(Cl)Cc1ccc(Cl)cc1 + Cl,-24.1,-23.6
N#CCCc1ccc(Cl)cc1 + ClCl ⇌ N#CCCc1ccc(Cl)cc1Cl + Cl,-29.5,-28.7
N#CCCc1ccc(Cl)cc1 + O ⇌ NC(=O)CCc1ccc(Cl)cc1,-18.2,-6.9
N#CCCc1ccc(Cl)cc1 + C ⇌ CC#N + CCc1ccc(Cl)cc1,1.6,0.1
C1SCC(C2CO2)S1 + O ⇌ OCC(O)C1CSCS1,-22.5,-11.7
C1SCC(C2CO2)S1 + OO ⇌ O=S1CSCC1C1CO1 + O,-50.0,-48.8
C1SCC(C2CO2)S1 + OO ⇌ O=S1CSC(C2CO2)C1 + O,-50.9,-49.6
C1SCC(C2CO2)S1 + ClCl ⇌ ClC1SCSC1C1CO1 + Cl,-28.3,-27.6